Vibrations of O=C(O[C@@H]1CCC[C@@H](O)C1)c1nc[nH]n1, C9H13N3O3 (computed, isolated molecules, harmonic)

Frequencies (harmonic, cm-1): 26, 44, 61, 81, 129, 165, 204, 234, 272, 290, 302, 362, 379, 405, 460, 481, 504, 561, 578, 679, 691, 697, 801, 818, 840, 851, 873, 881, 904, 934, 971, 992, 1002, 1015, 1049, 1063, 1076, 1112, 1120, 1143, 1169, 1172, 1216, 1226, 1267, 1276, 1294, 1309, 1334, 1345, 1374, 1381, 1384, 1395, 1408, 1416, 1441, 1475, 1480, 1491, 1495, 1498, 1511, 1537, 1795, 3010, 3033, 3035, 3042, 3051, 3083, 3090, 3094, 3098, 3106, 3272, 3669, 3832
Zero-point energy: 6.271 eV
Entropy at 298.15 K (vibrations below 60 cm^-1 counted as 60): 481.6 J/(mol K)
Rotational constants (GHz): 1.751, 0.276, 0.253